## Geometry, computed (isolated molecules, Å, at the energy minimum)

14
C5H6FNO
C -2.52 0.11 0.55
H -2.22 -1.10 -1.25
C -1.72 -0.51 -0.50
O -2.01 0.88 -0.55
H -3.59 -0.01 0.57
C 0.52 -0.07 -0.22
H 2.14 -1.48 0.22
N -0.40 -0.95 -0.25
H 2.68 1.55 -0.10
H -2.03 0.32 1.50
H 0.29 0.99 -0.39
C 2.84 0.50 0.07
C 1.90 -0.44 0.04
F 4.12 0.20 0.31
SMILES: F/C=C/C=N/[C@H]1CO1